## Deprotonation enthalpies of CC(=O)NN1CCC(C(F)(F)F)CC1=O, computed (isolated molecules, 298.15 K, machine-learned potential, ±3 kJ/mol)

| ion formed | atom | deprotonation enthalpy (kJ/mol) |
| --- | --- | --- |
| CC(=O)[N-]N1CCC(C(F)(F)F)CC1=O | N | 1438 |
| CC(=O)NN1CCC(C(F)(F)F)[CH-]C1=O | C | 1484 |
| [CH2-]C(=O)NN1CCC(C(F)(F)F)CC1=O | C | 1521 |